## Isomers, calculated (isolated molecules, 298.15 K)

### C11H13N3O7S3 (±4 kJ/mol)

isomer	ΔH relative to the lowest isomer listed (kJ/mol)
CS(=O)(=O)c1cncc2c1[C@H](S(=O)(=O)[C@]1([N+](=O)[O-])CNCSC1)O2	354.8
NCc1cc(S(N)(=O)=O)ccc1S(=O)(=O)CS(=O)(=O)c1ncco1	0.0

### C9H17BO4 (±1 kJ/mol)

isomer	ΔH relative to the lowest isomer listed (kJ/mol)
CC(C)(C)[C@H]1O[C@H]2OC[C@H](B(O)O)[C@H]21	0.0
CC(C)(C)[C@H]1O[C@H]2OC[C@@H](B(O)O)[C@H]21	3.9
CC(C)(C)[C@H]1O[C@H]2OC[C@H](B(O)O)[C@@H]21	151.6

### C8H7ClF4N4O2S (±1.3 kJ/mol)

isomer	ΔH relative to the lowest isomer listed (kJ/mol)
O=C(c1nnno1)N(C(F)F)[C@]1(Cl)CSC[C@H]1C(F)F	8.5
O=C(c1nnno1)N(C(F)F)[C@]1(Cl)CSC[C@@H]1C(F)F	0.0

### C9H18N2S (±0.9 kJ/mol)

isomer	ΔH relative to the lowest isomer listed (kJ/mol)
S[C@]12CCCC[C@@H]1CNCCN2	0.0
S[C@]12CCCC[C@H]1CNCCN2	16.6

### C5H6FN (±0.7 kJ/mol)

isomer	ΔH relative to the lowest isomer listed (kJ/mol)
C#CC[C@H]1N[C@H]1F	2.7
C#CC[C@H]1N[C@@H]1F	0.0

### C13H13N3O (±3 kJ/mol)

isomer	ΔH relative to the lowest isomer listed (kJ/mol)
CC(=O)Nc1ccc(Cc2ccccc2)nn1	96.9
CC(=O)Nc1cnc(Cc2ccccc2)nc1	34.9
CC(=O)Nc1nccc(Cc2ccccc2)n1	0.0

### C9H13FO (±0.9 kJ/mol)

isomer	ΔH relative to the lowest isomer listed (kJ/mol)
C=CC(C=C)OC/C=C\CF	3.9
C=CC(C=C)OC/C=C/CF	0.0

### C7H11NO (±0.8 kJ/mol)

isomer	ΔH relative to the lowest isomer listed (kJ/mol)
C#CCC/N=C(/C)OC	17.7
C#CCC/N=C(\C)OC	0.0